# Enthalpies of isomers of C8H17BFNO3S, computed (gas phase, 298.15 K, from a machine-learned potential, ±0.2 kcal/mol)

isomer                                  enthalpy above the lowest of these (kcal/mol)
CN(CB(O)O)[C@@H]1S[C@@H](CO)CC[C@H]1F   0.0
CN(CB(O)O)[C@@H]1S[C@H](CO)CC[C@@H]1F   0.8
CN(CB(O)O)[C@@H]1S[C@H](CO)CC[C@H]1F    1.3
CN(CB(O)O)[C@@H]1S[C@@H](CO)CC[C@@H]1F  1.5